# Bond lengths and angles (calculated, gas phase, atoms numbered as in the SMILES, hydrogens last)

## C=Cc1cncc(NC(=O)N[C@@H]2COC[C@H]3CC[C@@H]32)c1

bond: length (Å)
C1=C2: 1.336
C2-C3: 1.467
C3:C4: 1.394
C4:N5: 1.335
N5:C6: 1.325
C6:C7: 1.402
C7-N8: 1.399
N8-C9: 1.381
C9=O10: 1.217
C9-N11: 1.369
N11-C12: 1.450
C12-C13: 1.535
C13-O14: 1.424
O14-C15: 1.436
C15-C16: 1.505
C16-C17: 1.544
C17-C18: 1.562
C18-C19: 1.540
C7:C20: 1.388
C20:C3: 1.397
C19-C12: 1.516
C19-C16: 1.524

angle: value (degrees)
C1-C2-C3: 126.1
C2-C3-C4: 119.0
C2-C3-C20: 122.7
C4-C3-C20: 118.3
C3-C4-N5: 123.8
C4-N5-C6: 117.3
N5-C6-C7: 123.9
C6-C7-N8: 116.9
C6-C7-C20: 118.3
N8-C7-C20: 124.7
C7-N8-C9: 127.4
N8-C9-O10: 123.9
N8-C9-N11: 113.4
O10-C9-N11: 122.7

## C=Cc1cncc(NC(=O)N[C@@H]2COC[C@H]3CC[C@H]32)c1

bond: length (Å)
C1=C2: 1.336
C2-C3: 1.468
C3:C4: 1.399
C4:N5: 1.329
N5:C6: 1.337
C6:C7: 1.398
C7-N8: 1.397
N8-C9: 1.367
C9=O10: 1.218
C9-N11: 1.389
N11-C12: 1.466
C12-C13: 1.531
C13-O14: 1.423
O14-C15: 1.426
C15-C16: 1.520
C16-C17: 1.545
C17-C18: 1.546
C18-C19: 1.547
C7:C20: 1.395
C20:C3: 1.389
C19-C12: 1.530
C19-C16: 1.553

angle: value (degrees)
C1-C2-C3: 125.8
C2-C3-C4: 123.0
C2-C3-C20: 120.0
C4-C3-C20: 117.0
C3-C4-N5: 123.6
C4-N5-C6: 119.0
N5-C6-C7: 122.2
C6-C7-N8: 124.9
C6-C7-C20: 118.0
N8-C7-C20: 117.0
C7-N8-C9: 127.2
N8-C9-O10: 124.7
N8-C9-N11: 114.4
O10-C9-N11: 120.9

## C#COB(CS(=O)(=O)c1ncco1)OC

bond: length (Å)
C1#C2: 1.201
C2-O3: 1.304
O3-B4: 1.392
B4-C5: 1.598
C5-S6: 1.766
S6=O7: 1.426
S6=O8: 1.430
S6-C9: 1.772
C9:N10: 1.289
N10:C11: 1.390
C11:C12: 1.351
C12:O13: 1.369
B4-O14: 1.336
O14-C15: 1.422
O13:C9: 1.338

angle: value (degrees)
C1-C2-O3: 176.2
C2-O3-B4: 120.9
O3-B4-C5: 112.4
O3-B4-O14: 118.4
C5-B4-O14: 127.7
B4-C5-S6: 118.5
C5-S6-O7: 110.3
C5-S6-O8: 109.7
C5-S6-C9: 100.0
O7-S6-O8: 120.2
O7-S6-C9: 107.6
O8-S6-C9: 107.0
S6-C9-N10: 123.7
S6-C9-O13: 120.7

## CC(C)[C@@H]1N[C@@H](C(=O)c2n[nH]c3c2CCCC3)C[C@@H]2NCCC[C@@H]21

bond: length (Å)
C1-C2: 1.528
C2-C3: 1.525
C2-C4: 1.531
C4-N5: 1.462
N5-C6: 1.460
C6-C7: 1.534
C7=O8: 1.218
C7-C9: 1.479
C9:N10: 1.338
N10:N11: 1.338
N11:C12: 1.357
C12:C13: 1.374
C13-C14: 1.494
C14-C15: 1.531
C15-C16: 1.529
C16-C17: 1.533
C6-C18: 1.522
C18-C19: 1.534
C19-N20: 1.463
N20-C21: 1.459
C21-C22: 1.519
C22-C23: 1.526
C23-C24: 1.528
C24-C4: 1.533
C13:C9: 1.416
C24-C19: 1.533
C17-C12: 1.490

angle: value (degrees)
C1-C2-C3: 109.2
C1-C2-C4: 111.0
C3-C2-C4: 111.5
C2-C4-N5: 109.7
C2-C4-C24: 114.6
N5-C4-C24: 108.5
C4-N5-C6: 112.8
N5-C6-C7: 113.1
N5-C6-C18: 109.3
C7-C6-C18: 111.7
C6-C7-O8: 122.9
C6-C7-C9: 118.0
O8-C7-C9: 119.1
C7-C9-N10: 121.6

## CC(C)[C@@H]1N[C@@H](C(=O)c2n[nH]c3c2CCCC3)C[C@H]2NCCC[C@H]21

bond: length (Å)
C1-C2: 1.524
C2-C3: 1.524
C2-C4: 1.534
C4-N5: 1.462
N5-C6: 1.464
C6-C7: 1.536
C7=O8: 1.218
C7-C9: 1.479
C9:N10: 1.338
N10:N11: 1.338
N11:C12: 1.357
C12:C13: 1.375
C13-C14: 1.495
C14-C15: 1.531
C15-C16: 1.529
C16-C17: 1.532
C6-C18: 1.536
C18-C19: 1.534
C19-N20: 1.463
N20-C21: 1.460
C21-C22: 1.519
C22-C23: 1.524
C23-C24: 1.529
C24-C4: 1.547
C13:C9: 1.417
C24-C19: 1.531
C17-C12: 1.490

angle: value (degrees)
C1-C2-C3: 111.0
C1-C2-C4: 113.0
C3-C2-C4: 111.0
C2-C4-N5: 108.7
C2-C4-C24: 113.8
N5-C4-C24: 109.9
C4-N5-C6: 112.9
N5-C6-C7: 110.6
N5-C6-C18: 109.9
C7-C6-C18: 112.2
C6-C7-O8: 123.6
C6-C7-C9: 117.2
O8-C7-C9: 119.1
C7-C9-N10: 121.3

## C[Si](C)(C)c1cnc(C#CC[C@@H]2COCN2C(=O)O)cn1

bond: length (Å)
C1-Si2: 1.863
Si2-C3: 1.863
Si2-C4: 1.867
Si2-C5: 1.887
C5:C6: 1.397
C6:N7: 1.334
N7:C8: 1.338
C8-C9: 1.431
C9#C10: 1.209
C10-C11: 1.459
C11-C12: 1.532
C12-C13: 1.528
C13-O14: 1.423
O14-C15: 1.402
C15-N16: 1.461
N16-C17: 1.346
C17=O18: 1.211
C17-O19: 1.356
C8:C20: 1.402
C20:N21: 1.326
N21:C5: 1.352
N16-C12: 1.456

angle: value (degrees)
C1-Si2-C3: 110.6
C1-Si2-C4: 111.0
C1-Si2-C5: 107.8
C3-Si2-C4: 111.0
C3-Si2-C5: 107.6
C4-Si2-C5: 108.7
Si2-C5-C6: 124.9
Si2-C5-N21: 115.6
C6-C5-N21: 119.5
C5-C6-N7: 123.8
C6-N7-C8: 115.8
N7-C8-C9: 118.3
N7-C8-C20: 121.4
C9-C8-C20: 120.3